Enthalpies of isomers (computed, gas phase, 298.15 K)

**C12H13NO (±1 kJ/mol)**

isomer                             enthalpy above the lowest of these (kJ/mol)
Cc1ccc(C[C@@H](C#N)[C@@H]2CO2)cc1  0
Cc1ccc(C[C@@H](C#N)[C@H]2CO2)cc1   1

**C10H8F3NS (±3 kJ/mol)**

isomer                           enthalpy above the lowest of these (kJ/mol)
CSc1cc2cccc(C(F)(F)F)c2[nH]1     0
CSc1cccc2cc(C(F)(F)F)[nH]c12     5
N#C[C@@H](CS)c1ccc(C(F)(F)F)cc1  42
N#CCSCc1ccc(C(F)(F)F)cc1         47

**C11H9NO5 (±1.1 kJ/mol)**

isomer                                   enthalpy above the lowest of these (kJ/mol)
O=C/C(O)=C/C(=O)Cc1ccc([N+](=O)[O-])cc1  0
O=C/C(O)=C\C(=O)Cc1ccc([N+](=O)[O-])cc1  18

**C12H20O2S (±1 kJ/mol)**

isomer                                 enthalpy above the lowest of these (kJ/mol)
COC(=O)[C@@H]1CCCS[C@H]2CCCC[C@H]21    0
COC(=O)[C@@H]1CCCS[C@H]2CCCC[C@@H]21   1
COC(=O)[C@@H]1CCCS[C@@H]2CCCC[C@H]21   4
COC(=O)[C@@H]1CCCS[C@@H]2CCCC[C@@H]21  8

**C8H8O3 (±0.9 kJ/mol)**

isomer                 enthalpy above the lowest of these (kJ/mol)
C#CC/C(O)=C/C(=O)CC=O  0
C#CC/C(O)=C\C(=O)CC=O  34

**C10H7F3N4O (±3 kJ/mol)**

isomer                            enthalpy above the lowest of these (kJ/mol)
FC(F)(F)Oc1ncccc1Nc1cccnn1        0
FC(F)(F)Oc1[nH]nnc1/C=N/c1ccccc1  70